**Conformers, computed (isolated molecules, atoms numbered as in the SMILES, hydrogens last, machine-learned potential, ±0.1 kcal/mol)**

N[C@@H](F)C(=O)OCC(=O)O

conformer: shape, ΔE (kcal/mol)
1: H11-N1-C2-F3 59°; N1-C2-C4-O5 -29°; C2-C4-O6-C7 179°; C4-O6-C7-C8 75°; O6-C7-C8-O9 3°, 0.00
2: H11-N1-C2-F3 -67°; N1-C2-C4-O5 -37°; C2-C4-O6-C7 177°; C4-O6-C7-C8 -74°; O6-C7-C8-O9 -6°, 0.58
3: H11-N1-C2-F3 59°; N1-C2-C4-O5 -30°; C2-C4-O6-C7 177°; C4-O6-C7-C8 73°; O6-C7-C8-O9 -172°, 0.76
4: H11-N1-C2-F3 59°; N1-C2-C4-O5 -36°; C2-C4-O6-C7 176°; C4-O6-C7-C8 -74°; O6-C7-C8-O9 175°, 0.99

N[C@@H](F)C(=O)OCC(F)(F)F

1: H12-N1-C2-F3 -67°; N1-C2-C4-O5 -33°; C2-C4-O6-C7 177°; C4-O6-C7-C8 178°; O6-C7-C8-F9 61°, 0.00
2: H12-N1-C2-F3 61°; N1-C2-C4-O5 -38°; C2-C4-O6-C7 178°; C4-O6-C7-C8 175°; O6-C7-C8-F9 -60°, 0.01
3: H12-N1-C2-F3 -68°; N1-C2-C4-O5 -31°; C2-C4-O6-C7 177°; C4-O6-C7-C8 108°; O6-C7-C8-F9 60°, 0.18
4: H12-N1-C2-F3 -60°; N1-C2-C4-O5 129°; C2-C4-O6-C7 -180°; C4-O6-C7-C8 -174°; O6-C7-C8-F9 60°, 0.37
5: H12-N1-C2-F3 -60°; N1-C2-C4-O5 125°; C2-C4-O6-C7 178°; C4-O6-C7-C8 -104°; O6-C7-C8-F9 -60°, 0.50